**Computed conformers of C=CO[C@H](/C=C/CF)S(C)(=O)=O (gas phase, atoms numbered as in the SMILES, hydrogens last, from a machine-learned potential, ±0.004 eV)**

conformer,shape,relative energy (eV)
1,C1-C2-O3-C4 175°; C2-O3-C4-C5 -155°; O3-C4-C5-C6 2°; C5-C6-C7-F8 2°; O3-C4-S9-C10 59°,0.000
2,C1-C2-O3-C4 -17°; C2-O3-C4-C5 -142°; O3-C4-C5-C6 1°; C5-C6-C7-F8 -124°; O3-C4-S9-C10 55°,0.047
3,C1-C2-O3-C4 7°; C2-O3-C4-C5 -83°; O3-C4-C5-C6 -13°; C5-C6-C7-F8 -2°; O3-C4-S9-C10 -58°,0.049
4,C1-C2-O3-C4 4°; C2-O3-C4-C5 -80°; O3-C4-C5-C6 160°; C5-C6-C7-F8 -1°; O3-C4-S9-C10 64°,0.062
5,C1-C2-O3-C4 169°; C2-O3-C4-C5 -93°; O3-C4-C5-C6 1°; C5-C6-C7-F8 1°; O3-C4-S9-C10 56°,0.070